Distorted molecules: calculated positions (Å) and forces (eV/Å, ±0.009); atoms in the order of the SMILES, hydrogens last

N#Cc1ccc([C@H]2N[C@H]2Oc2ccccc2)cc1

Energy above the relaxed shape: 10.61 eV

N1: at (-2.34, 3.16, -3.73); force (4.72, -2.55, 4.55)
C2: at (-1.50, 2.66, -2.97); force (-5.95, 2.86, -6.31)
C3: at (-0.50, 1.89, -2.33); force (-5.43, 0.91, -5.70)
C4: at (-0.22, 0.68, -2.82); force (3.57, -1.02, 2.19)
C5: at (0.81, 0.04, -2.24); force (1.57, -2.90, 2.11)
C6: at (1.43, 0.63, -1.03); force (-1.14, -0.43, 1.30)
C7: at (2.28, -0.29, -0.20); force (1.81, 1.41, -5.74)
N8: at (3.04, 0.44, 0.88); force (2.69, 0.79, -0.88)
C9: at (2.10, -0.49, 1.15); force (-0.89, -4.83, 5.56)
O10: at (1.03, -0.10, 1.95); force (4.79, 4.12, 0.73)
C11: at (-0.04, -0.67, 1.75); force (-6.92, -9.09, -4.58)
C12: at (-1.27, -0.36, 2.29); force (7.48, 9.97, 3.90)
C13: at (-2.48, -0.78, 2.32); force (-6.34, -0.39, 0.47)
C14: at (-2.64, -1.87, 1.55); force (4.83, -1.16, -2.17)
C15: at (-1.56, -2.49, 0.81); force (2.36, 2.51, 1.63)
C16: at (-0.17, -1.94, 0.87); force (-20.09, 11.68, 11.87)
C17: at (0.98, 1.86, -0.39); force (-6.52, -6.85, -13.22)
C18: at (-0.18, 2.43, -1.26); force (8.18, 4.35, 12.31)
H19: at (-0.55, 0.30, -3.65); force (-2.52, -1.64, -4.36)
H20: at (1.00, -1.13, -2.59); force (0.08, 3.35, 1.15)
H21: at (2.96, -1.00, -0.79); force (-1.61, 0.76, 0.98)
H22: at (3.93, -0.09, 0.88); force (-0.15, 1.13, 0.47)
H23: at (2.49, -1.48, 1.54); force (-0.68, 0.92, -0.33)
H24: at (-0.97, 0.81, 2.84); force (-1.34, -3.15, -1.01)
H25: at (-3.46, -0.28, 2.80); force (2.83, -0.98, -0.85)
H26: at (-3.45, -2.38, 1.54); force (-5.27, -2.84, -0.24)
H27: at (-1.73, -3.41, 0.30); force (-0.09, -0.22, -0.29)
H28: at (0.45, -2.31, 0.52); force (17.13, -10.03, -10.07)
H29: at (1.40, 2.23, 0.32); force (4.27, 4.17, 7.98)
H30: at (-0.28, 3.45, -0.81); force (-1.37, -0.84, -1.47)

C#CCOc1ccccc1

Energy above the relaxed shape: 0.25 eV

C1: at (-2.36, -2.55, -0.38); force (-0.95, -1.19, 1.04)
C2: at (-1.80, -1.78, -1.08); force (0.93, 1.38, -1.19)
C3: at (-1.09, -0.81, -1.93); force (-0.39, -0.21, -0.35)
O4: at (0.25, -0.65, -1.56); force (0.20, 0.46, 0.36)
C5: at (0.51, 0.11, -0.44); force (2.17, -1.23, -1.17)
C6: at (-0.41, 0.57, 0.44); force (-3.23, -0.06, -0.41)
C7: at (-0.07, 1.30, 1.53); force (1.60, 0.39, 0.64)
C8: at (1.28, 1.53, 1.81); force (0.18, 0.27, 0.18)
C9: at (2.27, 1.04, 0.97); force (-1.43, -1.42, -2.01)
C10: at (1.87, 0.29, -0.20); force (0.47, 1.38, 2.07)
H11: at (-2.88, -3.24, 0.23); force (-0.05, -0.15, 0.13)
H12: at (-1.08, -1.15, -2.96); force (0.07, -0.28, -0.10)
H13: at (-1.61, 0.14, -1.96); force (-0.15, 0.28, 0.28)
H14: at (-1.49, 0.39, 0.26); force (0.90, 0.08, 0.11)
H15: at (-0.80, 1.68, 2.19); force (-0.66, 0.23, 0.46)
H16: at (1.58, 2.10, 2.68); force (-0.12, 0.02, 0.09)
H17: at (3.31, 1.16, 1.16); force (0.52, 0.18, 0.19)
H18: at (2.63, -0.12, -0.83); force (-0.07, -0.12, -0.31)